## Enthalpies of isomers, calculated (isolated molecules, 298.15 K)

### C5H10ClOP (±0.8 kJ/mol)

{"isomer": "CP(C)(=O)/C=C/CCl", "relative_enthalpy_kj_per_mol": 0.0}
{"isomer": "CP(C)(=O)/C=C\\CCl", "relative_enthalpy_kj_per_mol": 6.5}

### C10H10N2O4 (±1.1 kJ/mol)

{"isomer": "COC(=O)C/N=C/c1ccc([N+](=O)[O-])cc1", "relative_enthalpy_kj_per_mol": 0.0}
{"isomer": "COC(=O)C/N=C\\c1ccc([N+](=O)[O-])cc1", "relative_enthalpy_kj_per_mol": 19.4}

### C6H10O2 (±1.5 kJ/mol)

{"isomer": "C[C@H]1CC[C@H](O)C1=O", "relative_enthalpy_kj_per_mol": 16.5}
{"isomer": "CCC/C=C/C(=O)O", "relative_enthalpy_kj_per_mol": 0.0}